**Computed electron affinities of radicals (gas phase, 298.15 K, ±2 kJ/mol)**

radical: anion | electron affinity (kJ/mol)
- [C]#CCNC(=O)CC(N)=O: [C-]#CCNC(=O)CC(N)=O | 346.6
- C#CC[N]C(=O)CC(N)=O: C#CC[N-]C(=O)CC(N)=O | 343.9
- C#CCNC(=O)[CH]C(N)=O: C#CCNC(=O)[CH-]C(N)=O | 253.5
- C#CCNC(=O)CC([NH])=O: C#CCNC(=O)CC([NH-])=O | 344.4